Calculated proton affinities (gas phase, 298.15 K, ±2 kJ/mol):

CC(O)C(O)C(F)(F)F:

ion formed	atom	proton affinity (kJ/mol)
CC([OH2+])C(O)C(F)(F)F	O	786
CC(O)C([OH2+])C(F)(F)F	O	765

CC(O)C(O)C(F)F:

ion formed	atom	proton affinity (kJ/mol)
CC([OH2+])C(O)C(F)F	O	799
CC(O)C([OH2+])C(F)F	O	781